# Calculated reaction enthalpies from bond strengths (gas phase, 298.15 K, bond dissociation enthalpies in kcal/mol, ±0.5 kcal/mol)

CCCC=CC=O + Cl (hydrogen chloride) → O=CC=CCCl + CC (ethane); broken C-C in CCCC=CC=O 72.3, Cl-H in Cl (hydrogen chloride) 103.0; formed C-Cl in O=CC=CCCl 65.9, C-H in CC (ethane) 101.0; ΔH 175.3 - 166.9 = 8.4 kcal/mol